## Enthalpies of isomers, calculated (isolated molecules, 298.15 K)

### C13H13NOS (±1.1 kJ/mol)

{"isomer": "C=C[C@@H](C#N)S/C=C/c1ccc(OC)cc1", "delta_h_relative_to_the_lowest_isomer_listed_kj_per_mol": 0.0}
{"isomer": "C=C[C@@H](C#N)S/C=C\\c1ccc(OC)cc1", "delta_h_relative_to_the_lowest_isomer_listed_kj_per_mol": 3.8}

### C8H14O (±1.7 kJ/mol)

{"isomer": "C=C(C)C[C@@H](C=O)CC", "delta_h_relative_to_the_lowest_isomer_listed_kj_per_mol": 0.0}
{"isomer": "C=C(C)[C@@H](C=O)CCC", "delta_h_relative_to_the_lowest_isomer_listed_kj_per_mol": 0.1}
{"isomer": "C=CC[C@@H](C=O)CCC", "delta_h_relative_to_the_lowest_isomer_listed_kj_per_mol": 14.0}
{"isomer": "C=CCC[C@@H](C=O)CC", "delta_h_relative_to_the_lowest_isomer_listed_kj_per_mol": 14.8}

### C10H20OSi (±0.9 kJ/mol)

{"isomer": "C[Si](C)(C)/C=C/OCC1CCC1", "delta_h_relative_to_the_lowest_isomer_listed_kj_per_mol": 0.0}
{"isomer": "C[Si](C)(C)/C=C\\OCC1CCC1", "delta_h_relative_to_the_lowest_isomer_listed_kj_per_mol": 5.8}

### C11H15N3O2 (±1.1 kJ/mol)

{"isomer": "CO[C@@H]1CC[C@H](NC(=O)c2cnccn2)C1", "delta_h_relative_to_the_lowest_isomer_listed_kj_per_mol": 0.0}
{"isomer": "CO[C@@H]1CC[C@@H](NC(=O)c2cnccn2)C1", "delta_h_relative_to_the_lowest_isomer_listed_kj_per_mol": 7.0}

### C9H12N2 (±2 kJ/mol)

{"isomer": "C[C@@H]1CCCc2ncncc21", "delta_h_relative_to_the_lowest_isomer_listed_kj_per_mol": 0.0}
{"isomer": "C=Cc1nccc(C(C)C)n1", "delta_h_relative_to_the_lowest_isomer_listed_kj_per_mol": 57.7}
{"isomer": "CCc1nccc(C2CC2)n1", "delta_h_relative_to_the_lowest_isomer_listed_kj_per_mol": 85.5}
{"isomer": "CCc1ccnc(C2CC2)n1", "delta_h_relative_to_the_lowest_isomer_listed_kj_per_mol": 86.6}
{"isomer": "NN[C@@H]1CCc2ccccc21", "delta_h_relative_to_the_lowest_isomer_listed_kj_per_mol": 109.2}
{"isomer": "C=Cc1ccc(C(C)C)nn1", "delta_h_relative_to_the_lowest_isomer_listed_kj_per_mol": 159.8}
{"isomer": "CCc1ccc(C2CC2)nn1", "delta_h_relative_to_the_lowest_isomer_listed_kj_per_mol": 187.7}
{"isomer": "C=CCN(N)c1ccccc1", "delta_h_relative_to_the_lowest_isomer_listed_kj_per_mol": 198.2}

### C7H7NO (±0.8 kJ/mol)

{"isomer": "N#C[C@H]1C=C[C@@H](O)C=C1", "delta_h_relative_to_the_lowest_isomer_listed_kj_per_mol": 0.0}
{"isomer": "N#C[C@H]1C=C[C@H](O)C=C1", "delta_h_relative_to_the_lowest_isomer_listed_kj_per_mol": 0.7}

### C7H11BrO (±0.8 kJ/mol)

{"isomer": "C=CCC[C@@H](Br)[C@@H]1CO1", "delta_h_relative_to_the_lowest_isomer_listed_kj_per_mol": 0.0}
{"isomer": "C=CCC[C@@H](Br)[C@H]1CO1", "delta_h_relative_to_the_lowest_isomer_listed_kj_per_mol": 4.7}

### C5H6O4 (±1.7 kJ/mol)

{"isomer": "CC(=O)C(=O)CC(=O)O", "delta_h_relative_to_the_lowest_isomer_listed_kj_per_mol": 0.0}
{"isomer": "CO[C@@H]1CC(=O)OC1=O", "delta_h_relative_to_the_lowest_isomer_listed_kj_per_mol": 32.7}
{"isomer": "COC(=O)[C@@H]1COC1=O", "delta_h_relative_to_the_lowest_isomer_listed_kj_per_mol": 63.9}
{"isomer": "COC(=O)C(=O)C(C)=O", "delta_h_relative_to_the_lowest_isomer_listed_kj_per_mol": 85.6}
{"isomer": "O=CCOC(=O)CC=O", "delta_h_relative_to_the_lowest_isomer_listed_kj_per_mol": 85.7}
{"isomer": "COC(=O)C(=C=O)CO", "delta_h_relative_to_the_lowest_isomer_listed_kj_per_mol": 96.6}
{"isomer": "CC(=O)OC(=O)[C@@H]1CO1", "delta_h_relative_to_the_lowest_isomer_listed_kj_per_mol": 118.3}
{"isomer": "CC(=O)C(=O)C(=O)CO", "delta_h_relative_to_the_lowest_isomer_listed_kj_per_mol": 120.1}
{"isomer": "O=CC(=O)C(=O)CCO", "delta_h_relative_to_the_lowest_isomer_listed_kj_per_mol": 150.2}
{"isomer": "COCC(=O)C(=O)C=O", "delta_h_relative_to_the_lowest_isomer_listed_kj_per_mol": 205.9}
{"isomer": "C#C[C@@H](O)C(=O)OCO", "delta_h_relative_to_the_lowest_isomer_listed_kj_per_mol": 206.8}
{"isomer": "C#CCOC(=O)C(O)O", "delta_h_relative_to_the_lowest_isomer_listed_kj_per_mol": 208.8}